## Calculated reaction thermochemistry (gas phase, 298.15 K, ±2 kJ/mol)

reaction	ΔH (kJ/mol)
CP(C)(=O)CC(F)F + chlorine, ClCl → CP(C)(=O)CC(F)(F)Cl + hydrogen chloride, Cl	-117
CP(C)(=O)CC(F)F + methane, C → CC(F)F + trimethylphosphine oxide, CP(C)(C)=O	-1
CP(C)(=O)CC(N)=O + methane, C → acetamide, CC(N)=O + trimethylphosphine oxide, CP(C)(C)=O	23
CP(C)(=O)CC(N)=O + chlorine, ClCl → CP(=O)(CCl)CC(N)=O + hydrogen chloride, Cl	-100
CP(C)(=O)CC1CC1 + chlorine, ClCl → CP(=O)(CCl)CC1CC1 + hydrogen chloride, Cl	-108
CP(C)(=O)CC1CC1 + methane, C → methylcyclopropane, CC1CC1 + trimethylphosphine oxide, CP(C)(C)=O	8
CP(C)(=O)CCC#N + chlorine, ClCl → CP(C)(=O)C(Cl)CC#N + hydrogen chloride, Cl	-112
CP(C)(=O)CCC#N + chlorine, ClCl → CP(=O)(CCl)CCC#N + hydrogen chloride, Cl	-104
CP(C)(=O)CCC(=O)O + methane, C → CCCP(C)(C)=O + formic acid, O=CO	48
CP(C)(=O)CCC(=O)O + methylamine, CN → CNC(=O)CCP(C)(C)=O + water, O	-35
CP(C)(=O)CCCO → C=CCP(C)(C)=O + water, O	53
CP(C)(=O)CCCO + methane, C → ethanol, CCO + CCP(C)(C)=O	32
CP(C)(=O)CCCl + water, O → CP(C)(=O)CCO + hydrogen chloride, Cl	9
CP(C)(=O)CCCl + methane, C → CCP(C)(C)=O + chloromethane, CCl	16
CP(C)(=O)CCF + chlorine, ClCl → CP(=O)(CCl)CCF + hydrogen chloride, Cl	-105
CP(C)(=O)CCF + methane, C → CCF + trimethylphosphine oxide, CP(C)(C)=O	4